Geometry, calculated (isolated molecules, Å, at the energy minimum)

O=C(N[C@H]1OC[C@H]2CCC[C@H]21)N1CC[C@]23CCCC[C@H]2CC[C@H]3C1, C20H32N2O2:

56
C20H32N2O2
H 1.10 2.43 -3.10
H -0.22 5.02 -2.28
C -0.81 -0.15 -0.60
H 1.63 4.24 -0.18
H -2.39 2.00 -0.68
C 0.55 4.27 -2.11
H -2.85 1.64 -3.12
C 1.30 -3.01 3.17
H 2.87 -5.58 2.89
C -0.47 2.11 -1.70
C 0.17 2.94 -2.82
C -0.44 0.60 -1.89
C 0.67 3.94 -0.60
H 2.24 -2.13 1.39
H -0.20 3.79 -4.76
N -0.07 0.34 0.55
C -0.69 3.10 -4.07
N -0.21 -1.77 1.56
C 2.33 -3.01 2.04
H 0.77 1.94 1.55
H 3.33 -3.01 2.47
H -3.75 2.99 -2.48
H 1.18 -4.27 0.72
H -0.74 2.13 -4.59
H -0.57 -1.20 -0.75
H -2.10 4.58 -3.38
H -1.89 -0.07 -0.43
H -1.86 3.62 -1.03
H 1.62 -2.40 4.01
C 0.15 -0.45 1.66
C -2.74 2.64 -2.71
C -1.90 2.61 -1.44
H -1.12 0.26 -2.68
H 1.48 4.66 -2.52
C 2.09 -4.33 1.32
H 2.91 -4.62 0.66
C 0.48 2.42 -0.54
H 0.57 0.30 -2.19
H -0.98 -2.03 0.96
H 1.44 -4.75 4.54
H 1.44 1.96 -0.81
C -0.41 -4.70 3.43
O -0.85 -3.75 2.47
H -2.70 3.56 -4.67
C -0.12 -2.57 2.76
H -0.59 -2.04 3.60
H -0.90 -4.49 4.40
H -0.72 -5.68 3.09
H -0.91 2.21 1.09
C -2.11 3.55 -3.76
H -0.11 4.44 -0.03
O 0.70 -0.03 2.67
C 1.89 -5.31 2.48
H 1.39 -6.23 2.19
C 0.05 1.79 0.75
C 1.10 -4.52 3.54

Rotational constants (GHz): 0.665, 0.099, 0.097

O=C(N[C@H]1OC[C@H]2CCC[C@@H]21)N1CC[C@]23CCCC[C@H]2CC[C@H]3C1, C20H32N2O2:

56
C20H32N2O2
H 1.41 4.47 3.47
C -0.23 0.75 -2.02
H -1.38 -2.54 0.04
H -1.63 -4.58 -3.23
C -0.41 4.70 2.41
H -0.69 1.72 -1.82
H 1.66 0.83 3.29
C 0.45 3.94 3.38
H -2.11 -0.29 -2.08
C 0.70 2.66 2.60
C 1.32 -3.15 -1.01
H -0.26 2.13 2.52
C 1.01 3.22 1.23
H -1.38 -0.21 -0.48
H 2.72 -0.57 -1.08
H 2.64 2.28 3.41
H 1.94 -0.74 -2.66
C -1.16 -2.90 -0.97
C -0.51 -1.73 -1.73
H 0.00 -1.26 -3.80
H -3.23 -2.68 -1.46
H 0.30 -2.92 -3.35
H -1.44 4.33 2.40
H -2.77 -4.33 -1.05
C 1.36 1.30 -0.20
H -0.10 -4.70 -1.64
C -1.17 -0.37 -1.54
C 1.04 2.20 4.92
H 0.66 -1.40 0.01
H 1.84 2.45 5.62
H 0.20 2.94 -0.64
H -3.27 -4.02 -3.49
H 0.14 4.13 5.55
C 0.86 -1.69 -1.03
N 0.58 2.40 0.12
H -0.97 3.04 4.72
H -1.62 -2.75 -4.88
C -0.40 -2.10 -3.22
C 1.76 -0.61 -1.59
H -2.46 -1.70 -3.75
N 1.09 0.68 -1.40
H -0.42 5.78 2.53
H 0.53 1.34 5.33
H 1.83 -3.42 -1.94
H -0.09 0.70 -3.10
H 2.07 3.48 1.13
C -2.45 -3.43 -1.59
O 0.22 4.42 1.14
C -1.75 -2.52 -3.82
H -0.06 -4.46 0.09
C -2.30 -3.73 -3.08
C 0.06 3.40 4.75
H 2.01 -3.34 -0.20
O 2.23 0.92 0.57
C -0.01 -3.94 -0.86
C 1.63 1.89 3.51

Rotational constants (GHz): 0.512, 0.112, 0.108

O=C(N[C@H]1OC[C@H]2CCC[C@@H]21)N1CC[C@]23CCCC[C@H]2CC[C@@H]3C1, C20H32N2O2:

56
C20H32N2O2
C 2.44 2.37 -4.84
H 1.65 -2.01 4.83
H -1.22 0.81 -3.79
C -0.64 -1.78 1.53
C 0.82 -1.70 1.03
C -0.47 -2.03 5.27
H 1.91 -0.49 -3.14
H -2.68 -1.82 0.84
H -0.44 -1.13 5.89
O -0.66 -0.96 -2.02
H -0.97 1.45 2.72
C -0.80 0.69 1.96
H -2.88 0.61 1.35
H 0.15 0.93 1.47
C -0.65 1.47 -3.14
H 0.68 -2.96 3.72
C 0.95 2.38 -4.58
H -1.50 -2.30 -0.38
N -1.03 1.26 -1.75
C 1.60 0.19 -3.93
C -1.91 -0.87 3.59
C -1.68 -1.61 0.44
H 2.47 -1.68 2.49
H -2.64 -2.08 5.20
C -0.72 -0.69 2.63
H 1.19 -2.69 0.77
H 2.07 -0.10 1.85
H 0.43 1.94 -5.44
C -1.11 -0.05 -1.33
H -0.81 -2.75 1.99
H 0.99 -0.37 -4.63
C 2.81 0.86 -4.66
O -1.00 2.84 -3.42
H 0.66 4.11 -3.32
H -0.31 4.17 -4.81
C 0.65 -0.84 3.33
C 1.64 -1.05 2.17
H 0.87 -1.10 0.12
C 0.11 3.51 -4.06
H -0.39 -2.89 5.95
H -1.97 0.04 4.21
C 0.83 1.39 -3.42
H -2.84 -0.92 3.02
H -1.73 1.91 -1.44
H 2.99 0.39 -5.62
H 2.95 2.98 -4.09
H 1.34 1.83 -2.56
N -1.70 -0.26 -0.11
H -1.85 -3.00 3.94
C 0.69 -2.02 4.30
H 2.72 2.75 -5.83
H 3.72 0.76 -4.08
C -1.90 0.76 0.90
H 0.87 0.07 3.90
C -1.79 -2.07 4.51
H -1.91 1.75 0.45

Rotational constants (GHz): 0.592, 0.112, 0.105

O=C(N[C@H]1OC[C@H]2CCC[C@@H]21)N1CC[C@]23CCCC[C@@H]2CC[C@@H]3C1, C20H32N2O2:

56
C20H32N2O2
C 0.40 4.16 0.02
H -2.00 0.25 -0.17
H 0.86 -4.59 -0.29
H 0.34 5.10 0.57
H 1.43 4.06 -0.32
C 0.79 -3.86 1.77
C 1.12 -6.17 1.24
O 0.99 -2.33 3.51
H 1.25 2.22 -1.43
C -1.41 4.71 -3.41
C -2.08 2.51 -2.30
H 1.29 -6.75 3.38
H -0.39 3.24 1.87
H 0.67 4.41 -2.88
H -2.26 5.28 -3.00
C -0.88 2.64 -1.36
N 0.37 -1.41 1.50
C -0.23 4.85 -2.44
H -1.53 4.56 -0.79
H -0.62 -0.04 -2.25
C 1.34 -4.74 0.67
C 1.19 -2.44 2.09
H 2.25 -2.27 1.86
H 0.30 -6.68 0.73
H -2.95 2.95 -1.79
H -1.17 0.48 1.36
C 0.65 -1.07 0.19
H -0.35 -3.75 4.24
H -2.75 3.23 -4.22
H -0.02 5.90 -2.25
H -2.10 2.57 0.39
H -0.31 -3.88 1.75
H 0.47 2.07 -2.98
C 0.72 -3.63 4.08
C -0.02 2.94 0.89
H 2.00 -6.79 1.10
H 1.24 -3.67 5.04
O 1.36 -1.78 -0.50
C 0.79 -6.00 2.76
C -1.11 2.20 0.09
N 0.08 0.09 -0.28
C -1.11 0.69 0.30
H -0.28 -6.09 2.93
H 0.16 -0.67 2.15
H 1.12 -0.14 -2.04
H -1.17 5.17 -4.37
C 0.34 1.88 -1.92
H 2.40 -4.54 0.53
H 2.34 -4.55 3.05
H -2.32 1.47 -2.50
C -0.58 4.13 -1.15
H 0.83 2.28 1.06
C 1.24 -4.58 3.03
C 0.23 0.38 -1.70
H -1.08 2.74 -4.20
C -1.84 3.26 -3.62

Rotational constants (GHz): 0.723, 0.095, 0.089

O=C(N[C@H]1OC[C@H]2CCC[C@@H]2O1)c1cc(/C=N\O)ncn1, C13H16N4O4:

37
C13H16N4O4
C -2.68 -1.00 -0.06
C -1.30 -1.30 -2.05
H -3.15 0.70 -2.25
H 3.43 1.71 5.11
H -3.13 -2.29 -1.68
H 1.98 0.19 3.80
H -2.28 0.00 0.13
C 1.67 0.46 1.70
H -2.42 0.20 -4.43
H -0.12 -2.95 0.49
O -1.85 -1.99 0.54
N 3.33 2.60 1.86
N 4.48 3.27 4.48
H 2.97 2.77 -0.15
H 0.61 -0.32 -0.38
C 3.67 2.30 4.24
N 1.93 1.16 0.59
C 2.21 0.78 2.93
C -3.38 -0.33 -2.53
C -1.45 -1.55 -3.53
H -3.38 -1.26 -4.51
H -3.65 -1.08 0.43
C -2.70 -0.69 -3.88
H 4.40 3.75 2.63
C 2.75 2.20 0.73
O 0.53 -1.44 2.55
H -1.64 -2.61 -3.69
C 0.75 -0.73 1.59
C -2.72 -1.29 -1.54
H -4.46 -0.42 -2.56
C -0.56 -2.07 0.02
C 3.06 1.89 2.98
O -0.51 -2.26 -1.36
N 0.22 -0.90 0.36
H -0.57 -1.27 -4.11
O 4.85 4.07 3.44
H -0.87 -0.30 -1.90

Rotational constants (GHz): 0.814, 0.122, 0.113